Enthalpies of homolysis (calculated, gas phase, 298.15 K, machine-learned potential, ±2 kJ/mol)

CCN1CC(F)CC1=O:

bond: radicals formed | enthalpy of homolysis (kJ/mol)
C-C: [CH3] + [CH2]N1CC(F)CC1=O | 347
C-N: [CH2]C + O=C1CC(F)C[N]1 | 398
C-F: CCN1C[CH]CC1=O + [F] | 470
C-H: [CH2]CN1CC(F)CC1=O + [H] | 426
C-H: C[CH]N1CC(F)CC1=O + [H] | 388
C-H: CCN1[CH]C(F)CC1=O + [H] | 381
C-H: CCN1C[C](F)CC1=O + [H] | 418
C-H: CCN1CC(F)[CH]C1=O + [H] | 409

C=C(C)C(=O)CCC(=O)CC(C)=O:

C-C: C=[C]C(=O)CCC(=O)CC(C)=O + [CH3] | 420
C-C: C=[C]C + CC(=O)CC(=O)CC[C]=O | 400
C-C: C=C(C)[C]=O + [CH2]CC(=O)CC(C)=O | 361
C-C: [CH2]C(=O)C(=C)C + [CH2]C(=O)CC(C)=O | 342
C-C: [CH2]CC(=O)C(=C)C + CC(=O)C[C]=O | 367
C-C: C=C(C)C(=O)CC[C]=O + [CH2]C(C)=O | 334
C-C: [CH2]C(=O)CCC(=O)C(=C)C + C[C]=O | 329
C-C: C=C(C)C(=O)CCC(=O)C[C]=O + [CH3] | 359
C-H: [CH]=C(C)C(=O)CCC(=O)CC(C)=O + [H] | 465
C-H: [CH2]C(=C)C(=O)CCC(=O)CC(C)=O + [H] | 376
C-H: C=C(C)C(=O)[CH]CC(=O)CC(C)=O + [H] | 393
C-H: C=C(C)C(=O)C[CH]C(=O)CC(C)=O + [H] | 395
C-H: C=C(C)C(=O)CCC(=O)[CH]C(C)=O + [H] | 393
C-H: [CH2]C(=O)CC(=O)CCC(=O)C(=C)C + [H] | 404

OCC(O)c1ccccc1:

C-O: [OH] + [CH2]C(O)c1ccccc1 | 408
C-C: [CH2]O + O[CH]c1ccccc1 | 310
C-O: OC[CH]c1ccccc1 + [OH] | 363
C-C: O[CH]CO + [c]1ccccc1 | 415
O-H: [O]CC(O)c1ccccc1 + [H] | 443
C-H: O[CH]C(O)c1ccccc1 + [H] | 403
C-H: OC[C](O)c1ccccc1 + [H] | 363
O-H: [O]C(CO)c1ccccc1 + [H] | 446
C-H: OCC(O)c1[c]cccc1 + [H] | 471
C-H: OCC(O)c1c[c]ccc1 + [H] | 472
C-H: OCC(O)c1cc[c]cc1 + [H] | 473

N#CC(Br)CC1CC1:

C-C: [C]#N + Br[CH]CC1CC1 | 481
C-Br: N#C[CH]CC1CC1 + [Br] | 247
C-C: N#C[CH]Br + [CH2]C1CC1 | 336
C-C: [CH2]C(Br)C#N + [CH]1CC1 | 413
C-H: N#C[C](Br)CC1CC1 + [H] | 377
C-H: N#CC(Br)[CH]C1CC1 + [H] | 395
C-H: N#CC(Br)C[C]1CC1 + [H] | 447
C-H: N#CC(Br)CC1[CH]C1 + [H] | 456

CS(=O)(=O)OCCCl:

C-S: [CH3] + O=[S](=O)OCCCl | 327
O-S: C[S](=O)=O + [O]CCCl | 336
C-O: CS([O])(=O)=O + [CH2]CCl | 360
C-C: [CH2]OS(C)(=O)=O + [CH2]Cl | 368
C-Cl: [CH2]COS(C)(=O)=O + [Cl] | 352
C-H: [CH2]S(=O)(=O)OCCCl + [H] | 440
C-H: CS(=O)(=O)O[CH]CCl + [H] | 402
C-H: CS(=O)(=O)OC[CH]Cl + [H] | 409